Calculated geometry and vibrations (gas phase, Å, at the energy minimum)

OCC[C@@H](CO)[C@H](CO)Oc1nc(Br)ns1, C8H13BrN2O4S

Frequencies (harmonic, cm-1): 24, 38, 41, 78, 83, 120, 127, 136, 162, 187, 229, 241, 256, 276, 294, 302, 317, 341, 350, 404, 453, 480, 510, 597, 607, 616, 672, 691, 703, 799, 810, 846, 862, 888, 947, 954, 971, 988, 1038, 1081, 1099, 1104, 1113, 1131, 1148, 1176, 1240, 1252, 1262, 1275, 1287, 1314, 1327, 1350, 1373, 1390, 1404, 1410, 1424, 1428, 1459, 1469, 1482, 1484, 1502, 1510, 1515, 1548, 3004, 3016, 3023, 3035, 3044, 3067, 3070, 3079, 3094, 3112, 3716, 3738, 3847
Zero-point energy: 141.3 kcal/mol
Entropy at 298.15 K (vibrations below 60 cm^-1 counted as 60): 557.9 J/(mol K)
Rotational constants (GHz): 0.802, 0.147, 0.136

29
OCC[C@@H](CO)[C@H](CO)Oc1nc(Br)ns1 C8H13BrN2O4S
C 0.4721 1.0895 1.7435
H -1.4339 1.0443 -0.1255
H 3.1064 -1.0815 2.3271
C 0.7662 -1.3714 1.0264
N 0.3124 2.3673 -4.3079
H 0.5502 -1.9657 3.0926
C 1.3297 -1.9012 2.3357
C -0.1684 -0.1621 1.1347
H 1.3387 0.4508 3.3380
H 0.2236 -2.1989 0.5616
H 1.7322 -2.9039 2.1813
H 1.5955 -1.1330 0.3539
H -0.1683 1.9468 1.5304
H -0.9502 -1.4877 -1.5783
S 1.3739 1.8637 -3.1301
H -1.8660 -1.6699 -0.0811
C 0.0996 1.1748 -2.1939
N -1.0739 1.3273 -2.7531
H -2.5598 0.1476 -2.0861
C -0.7811 0.1743 -0.2178
O 2.3411 -1.0684 2.9046
H 1.4413 1.2803 1.2730
O 0.3558 0.5791 -1.0526
Br -2.3627 2.3836 -4.9843
O -2.7925 -0.5299 -1.4380
O 0.5887 1.0267 3.1469
C -1.5863 -0.9600 -0.8587
C -0.8739 2.0014 -3.9259
H -1.0103 -0.4240 1.7835

OCC[C@@H](CO)C[C@H]1CC[C@@H](F)CC1, C11H21FO2

Frequencies (harmonic, cm-1): 5, 41, 77, 89, 138, 146, 180, 204, 234, 242, 258, 291, 314, 321, 353, 399, 434, 441, 468, 485, 501, 558, 594, 646, 780, 800, 804, 837, 874, 894, 921, 956, 968, 984, 989, 1002, 1045, 1060, 1063, 1092, 1100, 1105, 1121, 1133, 1141, 1150, 1175, 1211, 1218, 1224, 1248, 1265, 1282, 1293, 1304, 1316, 1338, 1342, 1346, 1370, 1377, 1384, 1390, 1396, 1408, 1413, 1414, 1423, 1433, 1461, 1478, 1489, 1492, 1502, 1506, 1512, 1518, 1526, 3002, 3007, 3010, 3019, 3023, 3024, 3028, 3038, 3045, 3049, 3052, 3064, 3070, 3074, 3076, 3088, 3092, 3098, 3103, 3792, 3860
Zero-point energy: 198.6 kcal/mol
Entropy at 298.15 K (vibrations below 60 cm^-1 counted as 60): 504.3 J/(mol K)
Rotational constants (GHz): 1.199, 0.309, 0.290

35
OCC[C@@H](CO)C[C@H]1CC[C@@H](F)CC1 C11H21FO2
C 1.2722 -0.8676 -2.8474
H -0.9528 -1.3517 2.6841
H 2.9217 0.5082 -2.9161
H -0.5810 -1.8600 0.0165
H -0.5462 1.0526 0.9187
H 2.8938 0.5865 -0.3742
C 1.2342 -0.7672 -0.3006
H 0.1878 -0.8066 -2.9531
C -0.8792 0.0170 1.0206
H -0.7767 -0.4911 -1.0425
H 1.6952 -1.2504 0.5646
H 1.2180 -2.5632 -1.5118
C -0.2875 -0.8132 -0.1211
F 1.4117 1.1661 -4.0522
C 1.6564 -1.5640 -1.5411
H 2.7419 -1.6962 -1.5189
H -4.2263 0.7090 1.7831
H -1.9217 1.9495 2.7278
C 1.3788 1.3525 -1.6873
H 1.5124 1.2491 0.4668
C -2.4065 -0.0017 0.9031
H 1.6476 -1.4283 -3.7035
O -0.5406 0.5886 3.3211
H -2.7443 -1.0418 0.8346
H -3.0702 0.0907 2.9566
C 1.8020 0.6517 -0.3976
C 1.8286 0.5377 -2.8788
H 1.8110 2.3514 -1.7434
O -2.7572 2.0085 2.2540
H -2.6778 0.4840 -0.0368
H 0.6711 -0.7464 2.3156
H -0.2591 0.2791 4.1828
C -3.1672 0.6724 2.0357
H 0.2931 1.4643 -1.7308
C -0.3831 -0.4695 2.3718

OCC[C@@H](CO)C[C@H]1CC[C@H](F)CC1, C11H21FO2

Frequencies (harmonic, cm-1): 37, 42, 73, 93, 114, 145, 203, 221, 234, 240, 269, 289, 323, 333, 354, 402, 421, 450, 472, 482, 521, 597, 652, 702, 756, 797, 804, 853, 886, 912, 919, 926, 963, 977, 995, 1010, 1038, 1049, 1066, 1076, 1081, 1116, 1119, 1129, 1134, 1150, 1185, 1198, 1232, 1245, 1248, 1268, 1284, 1294, 1306, 1336, 1343, 1348, 1349, 1371, 1385, 1389, 1393, 1399, 1403, 1414, 1414, 1422, 1428, 1467, 1479, 1486, 1492, 1494, 1500, 1509, 1513, 1521, 2983, 2990, 3006, 3010, 3013, 3018, 3022, 3030, 3035, 3040, 3043, 3060, 3072, 3076, 3078, 3080, 3094, 3098, 3115, 3703, 3840
Zero-point energy: 198.6 kcal/mol
Entropy at 298.15 K (vibrations below 60 cm^-1 counted as 60): 502.6 J/(mol K)
Rotational constants (GHz): 1.452, 0.276, 0.270

35
OCC[C@@H](CO)C[C@H]1CC[C@H](F)CC1 C11H21FO2
H -1.8125 -0.6448 2.0182
C 0.1483 -0.7942 -1.6528
O 3.1648 -1.8961 -1.6558
H -0.1433 -0.8782 2.4972
H -2.3201 0.8576 -0.0456
C -1.8789 2.0875 2.4046
C -1.4398 2.5135 1.0229
H -1.2856 0.7768 3.9894
H -0.9615 -2.3989 -2.5369
C -0.3959 0.2330 0.6650
C 2.6818 -0.7086 -1.0218
H 3.4962 0.0143 -0.9422
C -0.8379 -0.1487 2.0775
F -1.9237 3.2080 3.2348
H 1.3874 0.9356 -1.3387
H -0.4676 3.0052 1.1130
H 1.6680 -2.9909 -1.7682
H 1.7696 0.0544 -2.7953
H 2.4106 -1.0125 -0.0127
H 0.0435 1.5314 3.1136
C 1.5022 -0.0745 -1.7408
H 0.2967 -1.7632 0.2619
C 0.0844 -2.1085 -2.4350
H -0.9892 1.6304 -0.8841
H -1.3336 -1.4542 -0.2606
H -0.5664 -0.1356 -2.1586
H 0.4784 -1.9451 -3.4458
C -0.3329 -1.0111 -0.2173
C -1.3292 1.3027 0.0994
H 0.6070 0.6709 0.7461
C -0.9381 1.0648 2.9973
H 3.5293 -1.6523 -2.5090
H -2.1418 3.2457 0.6240
H -2.8962 1.6870 2.3702
O 0.7260 -3.2015 -1.8136